Computed bonds broken and formed (isolated molecules, 298.15 K, bond dissociation enthalpies in kJ/mol, from a machine-learned potential, ±1.8 kJ/mol):

O=C(O)OCBr + O (water) -> OOCBr + O=CO (formic acid); broken O-C in O=C(O)OCBr 408, O-H in O (water) 496; formed O-O in OOCBr 184, C-H in O=CO (formic acid) 412; ΔH 904 - 596 = 308 kJ/mol